Computed electron affinities of radicals (gas phase, 298.15 K, ±0.6 kcal/mol)

radical	anion	electron affinity (kcal/mol)
CN=NC[NH]	CN=NC[NH-]	26.5
[CH2]C(=O)NN1CCC(N(C)C)CC1	[CH2-]C(=O)NN1CCC(N(C)C)CC1	39.3
COC(=O)[C]1CCCC(S(C)(=O)=O)C1	COC(=O)[C-]1CCCC(S(C)(=O)=O)C1	44.9
COC(=O)C1CCC[C](S(C)(=O)=O)C1	COC(=O)C1CCC[C-](S(C)(=O)=O)C1	45.9
[CH2]S(=O)(=O)C1CCCC(C(=O)OC)C1	[CH2-]S(=O)(=O)C1CCCC(C(=O)OC)C1	53.5
O=C([CH]Cl)CCl	O=C([CH-]Cl)CCl	53.7
[C]#CCC1=CC1	[C-]#CCC1=CC1	69.6